**Binding of pairs of molecules, calculated (gas phase, best geometry found, against the relaxed molecules far apart, ±0.1 kcal/mol)**

| pair | binding energy (kcal/mol) |
| --- | --- |
| CC[C@@H](Br)C=O with benzene (c1ccccc1) | 4.4 |
| COCSCCl with toluene (Cc1ccccc1) | 4.9 |
| C/N=C(/C)OC with chlorobenzene (Clc1ccccc1) | 5.4 |
| dimethyl ether (COC) with aniline (Nc1ccccc1) | 5.6 |
| COCSC with hydrogen chloride (Cl) | 6.9 |
| dimethyl sulfide (CSC) with hydrogen peroxide (OO) | 7.1 |

25
CC[C@@H](Br)C=O and c1ccccc1, binding energy 4.4 kcal/mol
C -2.604 0.483 0.309
C -1.989 0.375 -1.081
C -1.665 -1.067 -1.426
Br -0.980 -1.181 -3.251
C -0.572 -1.627 -0.550
O -0.741 -2.561 0.194
H -2.820 1.523 0.549
H -3.537 -0.078 0.369
H -1.931 0.094 1.073
H -2.671 0.768 -1.834
H -1.070 0.962 -1.139
H -2.536 -1.715 -1.386
H 0.397 -1.107 -0.624
C 1.773 -0.452 1.805
C 2.691 -0.710 0.793
C 2.811 0.169 -0.280
C 2.013 1.308 -0.339
C 1.098 1.568 0.676
C 0.978 0.688 1.748
H 1.672 -1.141 2.631
H 3.307 -1.598 0.836
H 3.522 -0.034 -1.068
H 2.105 1.989 -1.174
H 0.481 2.455 0.634
H 0.267 0.891 2.537